Vibrations, calculated (gas phase, harmonic)

**CC(=O)CCc1cccc(C(C)C)c1, C13H18O**

Frequencies (harmonic, cm-1): 22, 32, 43, 52, 110, 132, 154, 173, 217, 236, 263, 304, 309, 342, 360, 386, 467, 472, 509, 532, 566, 596, 652, 713, 723, 772, 807, 838, 887, 920, 926, 933, 937, 965, 974, 984, 992, 1016, 1047, 1059, 1095, 1110, 1140, 1162, 1174, 1187, 1210, 1215, 1236, 1266, 1314, 1345, 1351, 1356, 1371, 1384, 1396, 1403, 1422, 1468, 1478, 1481, 1483, 1493, 1496, 1498, 1510, 1513, 1528, 1636, 1654, 1770, 3029, 3031, 3032, 3034, 3047, 3056, 3099, 3103, 3105, 3110, 3111, 3112, 3117, 3159, 3166, 3167, 3173, 3195
Zero-point energy: 732 kJ/mol
Entropy at 298.15 K (vibrations below 60 cm^-1 counted as 60): 507.7 J/(mol K)
Rotational constants (GHz): 0.889, 0.525, 0.410

**CC(=O)CCc1cccc(C(N)=O)c1, C11H13NO2**

Frequencies (harmonic, cm-1): 30, 38, 60, 68, 123, 141, 160, 172, 231, 288, 345, 360, 382, 411, 422, 467, 494, 506, 557, 578, 612, 631, 711, 722, 760, 767, 823, 839, 899, 930, 947, 948, 980, 1005, 1018, 1039, 1072, 1091, 1113, 1149, 1179, 1187, 1210, 1244, 1247, 1330, 1348, 1367, 1384, 1391, 1406, 1455, 1470, 1473, 1486, 1490, 1526, 1629, 1636, 1657, 1754, 1771, 3023, 3042, 3057, 3070, 3111, 3113, 3165, 3165, 3194, 3201, 3215, 3599, 3731
Zero-point energy: 581 kJ/mol
Entropy at 298.15 K (vibrations below 60 cm^-1 counted as 60): 491.0 J/(mol K)
Rotational constants (GHz): 1.026, 0.451, 0.354